Bond dissociation enthalpy by substituent (calculated, isolated molecules, 298.15 K, from a machine-learned potential, ±2 kJ/mol)

substituent: molecule, product, bond dissociation enthalpy (kJ/mol)
H: CC(=O)c1ccccc1, CC(=O)c1[c]cccc1 + [H], 467.7
hydroxymethyl: CC(=O)c1cccc(CO)c1, CC(=O)c1[c]ccc(CO)c1 + [H], 468.6
acetyl: CC(=O)c1cccc(C(C)=O)c1, CC(=O)c1[c]ccc(C(C)=O)c1 + [H], 468.7
ethyl: CCc1cccc(C(C)=O)c1, CCc1cc[c]c(C(C)=O)c1 + [H], 468.9
isopropyl: CC(=O)c1cccc(C(C)C)c1, CC(=O)c1[c]ccc(C(C)C)c1 + [H], 468.9
tert-butyl: CC(=O)c1cccc(C(C)(C)C)c1, CC(=O)c1[c]ccc(C(C)(C)C)c1 + [H], 469.0
carbamoyl: CC(=O)c1cccc(C(N)=O)c1, CC(=O)c1[c]ccc(C(N)=O)c1 + [H], 469.1
phenyl: CC(=O)c1cccc(-c2ccccc2)c1, CC(=O)c1[c]ccc(-c2ccccc2)c1 + [H], 469.2
vinyl: C=Cc1cccc(C(C)=O)c1, C=Cc1cc[c]c(C(C)=O)c1 + [H], 469.4
benzyl: CC(=O)c1cccc(Cc2ccccc2)c1, CC(=O)c1[c]ccc(Cc2ccccc2)c1 + [H], 469.5
methoxycarbonyl: COC(=O)c1cccc(C(C)=O)c1, COC(=O)c1cc[c]c(C(C)=O)c1 + [H], 470.7
mercapto: CC(=O)c1cccc(S)c1, CC(=O)c1[c]ccc(S)c1 + [H], 471.1
acetoxy: CC(=O)Oc1cccc(C(C)=O)c1, CC(=O)Oc1cc[c]c(C(C)=O)c1 + [H], 471.1
methylthio: CSc1cccc(C(C)=O)c1, CSc1cc[c]c(C(C)=O)c1 + [H], 471.1
trifluoromethyl: CC(=O)c1cccc(C(F)(F)F)c1, CC(=O)c1[c]ccc(C(F)(F)F)c1 + [H], 471.2
chloro: CC(=O)c1cccc(Cl)c1, CC(=O)c1[c]ccc(Cl)c1 + [H], 471.4
amino: CC(=O)c1cccc(N)c1, CC(=O)c1[c]ccc(N)c1 + [H], 472.3
fluoro: CC(=O)c1cccc(F)c1, CC(=O)c1[c]ccc(F)c1 + [H], 472.4
methylsulfonyl: CC(=O)c1cccc(S(C)(=O)=O)c1, CC(=O)c1[c]ccc(S(C)(=O)=O)c1 + [H], 472.5
nitro: CC(=O)c1cccc([N+](=O)[O-])c1, CC(=O)c1[c]ccc([N+](=O)[O-])c1 + [H], 473.7

dimethylamino: C#CCSCN(C)C, C#C[CH2] + CN(C)C[S], 255.6
methyl: C#CCSCC, C#C[CH2] + CC[S], 257.6
hydroxymethyl: C#CCSCCO, C#C[CH2] + OCC[S], 258.8
fluoro: C#CCSCF, C#C[CH2] + FC[S], 259.0
carbamoyl: C#CCSCC(N)=O, C#C[CH2] + NC(=O)C[S], 259.3
methoxy: C#CCSCOC, C#C[CH2] + COC[S], 260.3
hydroxy: C#CCSCO, C#C[CH2] + OC[S], 260.6
cyclopropyl: C#CCSCC1CC1, C#C[CH2] + [S]CC1CC1, 261.4
methylthio: C#CCSCSC, C#C[CH2] + CSC[S], 261.8
formyl: C#CCSCC=O, C#C[CH2] + O=CC[S], 262.2
mercapto: C#CCSCS, C#C[CH2] + [S]CS, 262.3
trifluoromethyl: C#CCSCC(F)(F)F, C#C[CH2] + FC(F)(F)C[S], 262.7
acetyl: C#CCSCC(C)=O, C#C[CH2] + CC(=O)C[S], 263.7
chloro: C#CCSCCl, C#C[CH2] + [S]CCl, 265.3
vinyl: C#CCSCC=C, C#C[CH2] + C=CC[S], 265.7
bromo: C#CCSCBr, C#C[CH2] + [S]CBr, 266.6
phenyl: C#CCSCc1ccccc1, C#C[CH2] + [S]Cc1ccccc1, 267.6
nitro: C#CCSC[N+](=O)[O-], C#C[CH2] + O=[N+]([O-])C[S], 267.7
cyano: C#CCSCC#N, C#C[CH2] + N#CC[S], 268.6
methylsulfonyl: C#CCSCS(C)(=O)=O, C#C[CH2] + CS(=O)(=O)C[S], 270.6

carbamoyl: NC(=O)c1cnc(C2CC2)nc1, NC(=O)c1[c]nc(C2CC2)nc1 + [H], 433.6
dimethylamino: CN(C)c1cnc(C2CC2)nc1, CN(C)c1[c]nc(C2CC2)nc1 + [H], 433.8
tert-butyl: CC(C)(C)c1cnc(C2CC2)nc1, CC(C)(C)c1[c]nc(C2CC2)nc1 + [H], 437.3
acetamido: CC(=O)Nc1cnc(C2CC2)nc1, CC(=O)Nc1[c]nc(C2CC2)nc1 + [H], 437.4
hydroxy: Oc1cnc(C2CC2)nc1, Oc1[c]nc(C2CC2)nc1 + [H], 439.2
methylthio: CSc1cnc(C2CC2)nc1, CSc1[c]nc(C2CC2)nc1 + [H], 440.4
ethyl: CCc1cnc(C2CC2)nc1, CCc1[c]nc(C2CC2)nc1 + [H], 441.1
methyl: Cc1cnc(C2CC2)nc1, Cc1[c]nc(C2CC2)nc1 + [H], 441.9
aminomethyl: NCc1cnc(C2CC2)nc1, NCc1[c]nc(C2CC2)nc1 + [H], 442.3
hydroxymethyl: OCc1cnc(C2CC2)nc1, OCc1[c]nc(C2CC2)nc1 + [H], 443.2
formyl: O=Cc1cnc(C2CC2)nc1, O=Cc1[c]nc(C2CC2)nc1 + [H], 443.8
cyclopropyl: c1nc(C2CC2)ncc1C1CC1, [c]1nc(C2CC2)ncc1C1CC1 + [H], 443.8
vinyl: C=Cc1cnc(C2CC2)nc1, C=Cc1[c]nc(C2CC2)nc1 + [H], 444.1
trifluoromethyl: FC(F)(F)c1cnc(C2CC2)nc1, FC(F)(F)c1[c]nc(C2CC2)nc1 + [H], 446.6
ethynyl: C#Cc1cnc(C2CC2)nc1, C#Cc1[c]nc(C2CC2)nc1 + [H], 447.7
carboxy: O=C(O)c1cnc(C2CC2)nc1, O=C(O)c1[c]nc(C2CC2)nc1 + [H], 448.5
methylsulfonyl: CS(=O)(=O)c1cnc(C2CC2)nc1, CS(=O)(=O)c1[c]nc(C2CC2)nc1 + [H], 449.2
chloro: Clc1cnc(C2CC2)nc1, Clc1[c]nc(C2CC2)nc1 + [H], 449.6
methoxycarbonyl: COC(=O)c1cnc(C2CC2)nc1, COC(=O)c1[c]nc(C2CC2)nc1 + [H], 451.9
nitro: O=[N+]([O-])c1cnc(C2CC2)nc1, O=[N+]([O-])c1[c]nc(C2CC2)nc1 + [H], 453.0